**Computed bond lengths and angles of O=C(COc1ncn[nH]1)NC(=O)[C@@H]1C[C@@H]2CCCC[C@@H]2N1 (isolated molecules, atoms numbered as in the SMILES, hydrogens last)**

| bond | length (Å) |
| --- | --- |
| O1=C2 | 1.206 |
| C2-C3 | 1.519 |
| C3-O4 | 1.419 |
| O4-C5 | 1.331 |
| C5:N6 | 1.311 |
| N6:C7 | 1.368 |
| C7:N8 | 1.314 |
| N8:N9 | 1.364 |
| C2-N10 | 1.389 |
| N10-C11 | 1.373 |
| C11=O12 | 1.214 |
| C11-C13 | 1.527 |
| C13-C14 | 1.544 |
| C14-C15 | 1.528 |
| C15-C16 | 1.529 |
| C16-C17 | 1.523 |
| C17-C18 | 1.524 |
| C18-C19 | 1.524 |
| C19-C20 | 1.522 |
| C20-N21 | 1.474 |
| N9:C5 | 1.338 |
| N21-C13 | 1.469 |
| C20-C15 | 1.530 |
| C3-H22 | 1.087 |
| C3-H23 | 1.085 |
| C7-H24 | 1.075 |
| N9-H25 | 1.002 |
| N10-H26 | 1.015 |
| C13-H27 | 1.092 |
| C14-H28 | 1.089 |
| C14-H29 | 1.088 |
| C15-H30 | 1.092 |
| C16-H31 | 1.094 |
| C16-H32 | 1.091 |
| C17-H33 | 1.090 |
| C17-H34 | 1.095 |
| C18-H35 | 1.090 |
| C18-H36 | 1.093 |
| C19-H37 | 1.094 |
| C19-H38 | 1.092 |
| C20-H39 | 1.098 |
| N21-H40 | 1.010 |

| angle | value (degrees) |
| --- | --- |
| O1-C2-C3 | 122.7 |
| O1-C2-N10 | 120.1 |
| C3-C2-N10 | 117.1 |
| C2-C3-O4 | 109.5 |
| C3-O4-C5 | 113.7 |
| O4-C5-N6 | 128.2 |
| O4-C5-N9 | 120.5 |
| N6-C5-N9 | 111.3 |
| C5-N6-C7 | 101.7 |
| N6-C7-N8 | 115.8 |
| C7-N8-N9 | 101.7 |
| N8-N9-C5 | 109.5 |
| C2-N10-C11 | 128.7 |
| N10-C11-O12 | 124.5 |